## Computed reaction enthalpies from bond strengths (isolated molecules, 298.15 K, bond dissociation enthalpies in kcal/mol, from a machine-learned potential, ±0.5 kcal/mol)

CCC(O)C(O)P(C)C + Br (hydrogen bromide) → CBr (bromomethane) + CC(O)C(O)P(C)C: ΔH 4.9 kcal/mol
  broken: C-C in CCC(O)C(O)P(C)C 90.3, Br-H in Br (hydrogen bromide) 87.2
  formed: C-Br in CBr (bromomethane) 70.2, C-H in CC(O)C(O)P(C)C 102.4

COC(O)C(O)CO + ClCl (chlorine) → Cl (hydrogen chloride) + COC(O)C(O)C(O)Cl: ΔH -33.4 kcal/mol
  broken: H-C in COC(O)C(O)CO 97.5, Cl-Cl in ClCl (chlorine) 57.8
  formed: H-Cl in Cl (hydrogen chloride) 103.0, C-Cl in COC(O)C(O)C(O)Cl 85.7

CSC(O)C(O)CCl + Br (hydrogen bromide) → CBr (bromomethane) + OC(S)C(O)CCl: ΔH 3.2 kcal/mol
  broken: C-S in CSC(O)C(O)CCl 75.1, Br-H in Br (hydrogen bromide) 87.2
  formed: C-Br in CBr (bromomethane) 70.2, S-H in OC(S)C(O)CCl 88.9

N#CCC(O)C(O)F + Br (hydrogen bromide) → OC(F)Br + N#CCCO: ΔH 11.1 kcal/mol
  broken: C-C in N#CCC(O)C(O)F 90.2, Br-H in Br (hydrogen bromide) 87.2
  formed: C-Br in OC(F)Br 69.8, C-H in N#CCCO 96.5